A distorted molecule, calculated positions (Å), relaxed positions (Å), forces (eV/Å, ±0.009) and work on the way back, half of force times distance (eV). Atoms in the order of the SMILES, hydrogens last

CC(=O)N[C@H]1N[C@@H]1C(C)(C)C

atom x y z x0 y0 z0 Fx Fy Fz work
C1 -1.357 -3.036 2.653 -1.424 -3.056 2.577 -3.979 -0.362 -7.667 0.428
C2 -1.392 -1.699 1.562 -1.350 -1.881 1.636 -1.062 -9.372 3.585 0.963
O3 -2.024 -1.883 0.558 -2.028 -1.810 0.624 -0.360 1.987 -1.047 0.039
N4 -0.540 -0.898 2.036 -0.484 -0.894 1.981 0.138 6.742 -4.071 0.129
C5 -0.404 0.283 1.124 -0.297 0.236 1.133 7.088 -3.153 0.696 0.456
N6 0.947 0.881 1.421 0.957 0.939 1.366 -1.953 -1.172 -1.549 -0.001
C7 0.580 0.129 -0.055 0.741 0.229 0.088 2.657 0.311 5.384 0.614
C8 0.646 0.901 -1.281 0.595 0.935 -1.245 -1.908 2.616 -2.588 0.047
C9 2.026 1.384 -1.788 1.980 1.388 -1.704 0.515 -1.417 8.020 0.322
C10 -0.331 2.134 -1.365 -0.337 2.142 -1.182 -0.015 -0.032 6.872 0.629
C11 0.044 -0.090 -2.235 0.023 -0.086 -2.229 6.044 -5.042 6.093 -0.055
H12 -0.785 -2.908 3.411 -0.788 -2.941 3.453 3.962 0.647 4.813 0.084
H13 -2.371 -3.127 2.942 -2.456 -3.180 2.897 -1.055 -0.055 0.603 0.033
H14 -1.189 -3.973 2.023 -1.134 -3.952 2.036 0.290 1.380 0.913 0.028
H15 0.109 -0.931 2.755 0.128 -0.986 2.773 0.794 -0.611 1.404 0.037
H16 -1.204 0.848 0.984 -1.195 0.813 0.966 -3.421 2.338 -0.350 -0.053
H17 0.847 1.859 1.261 0.810 1.935 1.247 0.042 1.078 -0.191 0.042
H18 1.407 -0.653 0.078 1.337 -0.676 0.033 -1.942 0.517 -0.702 0.078
H19 2.560 0.402 -1.687 2.669 0.543 -1.749 0.669 1.411 -0.759 0.159
H20 1.960 1.860 -2.663 1.926 1.836 -2.698 0.043 1.421 -3.416 0.042
H21 2.430 2.222 -0.862 2.398 2.127 -1.019 -0.814 -2.538 -2.908 0.362
H22 -0.564 2.604 -2.258 -0.364 2.627 -2.158 0.519 0.894 -1.831 -0.029
H23 -1.335 1.854 -0.943 -1.357 1.852 -0.931 0.691 -0.113 -0.537 -0.011
H24 0.010 2.920 -0.412 0.000 2.890 -0.462 -0.696 -1.553 -3.108 0.104
H25 -0.848 -0.399 -1.898 -0.937 -0.463 -1.877 -3.012 -1.688 1.677 0.206
H26 -0.152 0.274 -3.042 -0.115 0.368 -3.211 -1.562 4.291 -9.564 0.981
H27 0.796 -0.988 -2.379 0.699 -0.935 -2.342 -1.673 1.478 0.227 0.125

Sum of the work: 5.759 eV. Energy above the relaxed shape: 5.888 eV